## Electron affinities of radicals (computed, isolated molecules, 298.15 K, ±0.6 kcal/mol)

{"radical": "[CH2]C(=O)Nc1ccc(NC(C)=O)o1", "anion": "[CH2-]C(=O)Nc1ccc(NC(C)=O)o1", "electron_affinity_kcal_per_mol": 50.1}
{"radical": "CC(=O)Oc1cccc(NC(=O)[CH]CO)c1", "anion": "CC(=O)Oc1cccc(NC(=O)[CH-]CO)c1", "electron_affinity_kcal_per_mol": 53.4}
{"radical": "[CH2]S(=O)(=O)C1(C)OCCO1", "anion": "[CH2-]S(=O)(=O)C1(C)OCCO1", "electron_affinity_kcal_per_mol": 54.3}
{"radical": "[CH2]C(=O)Oc1cccc(NC(=O)CCO)c1", "anion": "[CH2-]C(=O)Oc1cccc(NC(=O)CCO)c1", "electron_affinity_kcal_per_mol": 56.6}
{"radical": "CC(=O)[N]c1ccc(NC(C)=O)o1", "anion": "CC(=O)[N-]c1ccc(NC(C)=O)o1", "electron_affinity_kcal_per_mol": 57.5}
{"radical": "N#Cc1nc(C[O])co1", "anion": "N#Cc1nc(C[O-])co1", "electron_affinity_kcal_per_mol": 61.1}
{"radical": "CC(=O)Oc1cccc([N]C(=O)CCO)c1", "anion": "CC(=O)Oc1cccc([N-]C(=O)CCO)c1", "electron_affinity_kcal_per_mol": 72.8}